**Acidities (computed, gas phase, 298.15 K, ±0.6 kcal/mol)**

CC(=O)NCNC(=O)c1cccc([N+](=O)[O-])c1

ion formed: atom; deprotonation enthalpy (kcal/mol)
CC(=O)NC[N-]C(=O)c1cccc([N+](=O)[O-])c1: N; 335.9
CC(=O)[N-]CNC(=O)c1cccc([N+](=O)[O-])c1: N; 341.8
[CH2-]C(=O)NCNC(=O)c1cccc([N+](=O)[O-])c1: C; 361.6

CC(=O)Nc1cccc(C(=O)NCC(=O)O)c1

CC(=O)Nc1cccc(C(=O)NCC(=O)[O-])c1: O; 327.1
CC(=O)Nc1cccc(C(=O)[N-]CC(=O)O)c1: N; 330.4
CC(=O)[N-]c1cccc(C(=O)NCC(=O)O)c1: N; 333.7
CC(=O)Nc1cccc(C(=O)N[CH-]C(=O)O)c1: C; 350.3
[CH2-]C(=O)Nc1cccc(C(=O)NCC(=O)O)c1: C; 353.9